Conformers, computed (gas phase, atoms numbered as in the SMILES, hydrogens last, ±0.4 kJ/mol):

CCOCOC(=O)[C@@]1(C=O)C[C@@H](OC)[C@H](OC)[C@@H](F)[C@@H]1N(C)C:

conformer	shape	energy above the lowest (kJ/mol)
1	C1-C2-O3-C4 177°; C2-O3-C4-O5 72°; O3-C4-O5-C6 177°; C4-O5-C6-O7 2°; O5-C6-C8-C9 163°; C6 on C8 equatorial; C9 on C8 axial; O13 on C12 equatorial; O16 on C15 equatorial; F19 on C18 equatorial; N21 on C20 equatorial	0.0
2	C1-C2-O3-C4 -80°; C2-O3-C4-O5 -73°; O3-C4-O5-C6 -176°; C4-O5-C6-O7 1°; O5-C6-C8-C9 -21°; C6 on C8 equatorial; C9 on C8 axial; O13 on C12 equatorial; O16 on C15 equatorial; F19 on C18 equatorial; N21 on C20 equatorial	4.1
3	C1-C2-O3-C4 -175°; C2-O3-C4-O5 -76°; O3-C4-O5-C6 101°; C4-O5-C6-O7 7°; O5-C6-C8-C9 165°; C6 on C8 equatorial; C9 on C8 axial; O13 on C12 equatorial; O16 on C15 equatorial; F19 on C18 equatorial; N21 on C20 equatorial	8.0
4	C1-C2-O3-C4 176°; C2-O3-C4-O5 72°; O3-C4-O5-C6 171°; C4-O5-C6-O7 3°; O5-C6-C8-C9 162°; C6 on C8 equatorial; C9 on C8 axial; O13 on C12 equatorial; O16 on C15 equatorial; F19 on C18 equatorial; N21 on C20 equatorial	9.3
5	C1-C2-O3-C4 -83°; C2-O3-C4-O5 143°; O3-C4-O5-C6 -87°; C4-O5-C6-O7 -9°; O5-C6-C8-C9 -24°; C6 on C8 equatorial; C9 on C8 axial; O13 on C12 equatorial; O16 on C15 equatorial; F19 on C18 equatorial; N21 on C20 equatorial	11.7

CCOCOC(=O)[C@@]1(C=O)C[C@@H](OC)[C@H](OC)[C@H](F)[C@H]1N(C)C:

conformer	shape	energy above the lowest (kJ/mol)
1	C1-C2-O3-C4 69°; C2-O3-C4-O5 75°; O3-C4-O5-C6 -101°; C4-O5-C6-O7 -1°; O5-C6-C8-C9 -58°; C6 on C8 axial; C9 on C8 equatorial; O13 on C12 axial; O16 on C15 axial; F19 on C18 equatorial; N21 on C20 equatorial	0.0
2	C1-C2-O3-C4 178°; C2-O3-C4-O5 72°; O3-C4-O5-C6 -168°; C4-O5-C6-O7 -3°; O5-C6-C8-C9 -65°; C6 on C8 axial; C9 on C8 equatorial; O13 on C12 axial; O16 on C15 axial; F19 on C18 equatorial; N21 on C20 equatorial	6.1
3	C1-C2-O3-C4 -73°; C2-O3-C4-O5 82°; O3-C4-O5-C6 83°; C4-O5-C6-O7 1°; O5-C6-C8-C9 46°; C6 on C8 equatorial; C9 on C8 axial; O13 on C12 equatorial; O16 on C15 equatorial; F19 on C18 axial; N21 on C20 axial	12.5
4	C1-C2-O3-C4 -175°; C2-O3-C4-O5 -72°; O3-C4-O5-C6 -180°; C4-O5-C6-O7 -2°; O5-C6-C8-C9 63°; C6 on C8 equatorial; C9 on C8 axial; O13 on C12 equatorial; O16 on C15 equatorial; F19 on C18 axial; N21 on C20 axial	14.8
5	C1-C2-O3-C4 179°; C2-O3-C4-O5 70°; O3-C4-O5-C6 83°; C4-O5-C6-O7 4°; O5-C6-C8-C9 4°	18.6

CCOCOC(=O)[C@@]1(Cl)CCCCC[C@@H]1SC:

conformer	shape	energy above the lowest (kJ/mol)
1	C1-C2-O3-C4 177°; C2-O3-C4-O5 70°; O3-C4-O5-C6 179°; C4-O5-C6-O7 -3°; O5-C6-C8-Cl9 -23°	0.0
2	C1-C2-O3-C4 -177°; C2-O3-C4-O5 70°; O3-C4-O5-C6 87°; C4-O5-C6-O7 6°; O5-C6-C8-Cl9 -17°	3.7
3	C1-C2-O3-C4 -177°; C2-O3-C4-O5 -71°; O3-C4-O5-C6 170°; C4-O5-C6-O7 6°; O5-C6-C8-Cl9 74°	5.2
4	C1-C2-O3-C4 172°; C2-O3-C4-O5 69°; O3-C4-O5-C6 178°; C4-O5-C6-O7 -6°; O5-C6-C8-Cl9 15°	7.0
5	C1-C2-O3-C4 176°; C2-O3-C4-O5 72°; O3-C4-O5-C6 176°; C4-O5-C6-O7 4°; O5-C6-C8-Cl9 166°	7.5

CCOCOC(=O)[C@@]1(Cl)CCCCC[C@H]1SC:

conformer	shape	energy above the lowest (kJ/mol)
1	C1-C2-O3-C4 -176°; C2-O3-C4-O5 -71°; O3-C4-O5-C6 -180°; C4-O5-C6-O7 0°; O5-C6-C8-Cl9 73°	0.0
2	C1-C2-O3-C4 -174°; C2-O3-C4-O5 -73°; O3-C4-O5-C6 103°; C4-O5-C6-O7 4°; O5-C6-C8-Cl9 75°	0.5
3	C1-C2-O3-C4 178°; C2-O3-C4-O5 66°; O3-C4-O5-C6 81°; C4-O5-C6-O7 6°; O5-C6-C8-Cl9 69°	1.8
4	C1-C2-O3-C4 -173°; C2-O3-C4-O5 -71°; O3-C4-O5-C6 179°; C4-O5-C6-O7 1°; O5-C6-C8-Cl9 75°	7.4
5	C1-C2-O3-C4 108°; C2-O3-C4-O5 -76°; O3-C4-O5-C6 175°; C4-O5-C6-O7 4°; O5-C6-C8-Cl9 163°	12.7